Bonds broken and formed (computed, isolated molecules, 298.15 K, bond dissociation enthalpies in kcal/mol, ±0.5 kcal/mol)

OCCc1ccsn1 + OO → OCc1ccsn1 + OCO: ΔH -53.6 kcal/mol
  broken: C-C in OCCc1ccsn1 78.7, O-O in OO 50.1
  formed: C-O in OCc1ccsn1 83.7, C-O in OCO 98.7